Enthalpies of isomers, calculated (isolated molecules, 298.15 K)

**C6H11FN2O2 (±2 kJ/mol)**

isomer: ΔH relative to the lowest isomer listed (kJ/mol)
CO/C(CNC(C)=O)=N/CF: 78.3
CC(=O)CCNC(=O)[C@@H](N)F: 0.0
COC(=O)N1CCN(F)CC1: 213.3
CC(=O)NCOC(=N)CCF: 36.7
CC(=O)NCN(C=O)CCF: 3.3
CN[C@@]1(C(N)=O)OCC[C@@H]1F: 40.3

**C9H16N2O (±2 kJ/mol)**

O/N=C/[C@@]12CCCC[C@@H]1NCC2: 0.0
O/N=C/[C@@H]1C[C@@H]2CCC[C@@H]2CN1: 5.8

**C12H14O (±1 kJ/mol)**

C=C[C@@H](O/C=C/C)c1ccccc1: 0.0
C=C[C@@H](O/C=C\C)c1ccccc1: 1.1

**C6H7NO3 (±1.9 kJ/mol)**

CC(=O)Oc1cocc1N: 96.9
CC(=O)c1nc(CO)co1: 91.9
CC(=O)OCC#CC(N)=O: 133.2
CC#CCC(=O)O/N=C\O: 311.4
COc1ccc(C(N)=O)o1: 71.2
CC(=O)[C@@H](CC#N)C(=O)O: 0.0
CC#CC/C(=N\O)C(=O)O: 287.5
C=C/C=C(\C)C(=O)[N+](=O)[O-]: 391.1
COC(=O)c1ccc(O)[nH]1: 21.9
NC(=O)[C@@H]1C=C1CC(=O)O: 132.8
CN(C)C1=CC(=O)OC1=O: 28.8
C=C(C)CC(=C=O)[N+](=O)[O-]: 427.4

**C5H9BrO2S (±1.7 kJ/mol)**

OCCCC(=S)OCBr: 134.7
C[S@@](=O)C[C@@H](Br)CC=O: 160.7
CSC[C@@H](Br)OC(C)=O: 40.1
OCCCOC(=S)CBr: 129.3
O=C(O)C[C@@H](Br)CCS: 0.0
CS[C@@H](Br)CCC(=O)O: 3.3
CS[C@@H](Br)COC(C)=O: 43.7
CS(=O)(=O)C/C=C/CBr: 139.9
COC(=O)[C@@H](Br)CSC: 61.6
C[S@@](=O)[C@@H](CBr)CC=O: 161.6
CC(=O)[C@@H](Br)C[S@@](C)=O: 135.6
CC(=O)C[C@@H](Br)[S@](C)=O: 135.1

**C4H6F2OSi (±1.5 kJ/mol)**

O=C=C([SiH3])CC(F)F: 0.0
C#CCO[SiH2]C(F)F: 68.1